Geometry (computed, gas phase, Å, at the energy minimum)

**COCOC(=O)[C@@H](N)C(C)(C)C, C8H17NO3**

29
COCOC(=O)[C@@H](N)C(C)(C)C C8H17NO3
H -1.485 -3.561 1.634
C 0.227 1.600 -0.708
H 1.404 -0.180 -0.928
O -1.456 -0.923 0.358
H 2.162 2.019 -1.594
C -1.216 2.067 -0.888
H -1.559 1.896 -1.908
C 0.342 0.067 -0.911
H 0.057 -1.271 -2.419
H -0.246 -4.838 1.523
C 0.197 -1.737 2.340
O 0.437 -3.091 2.264
H -1.893 1.558 -0.202
H 0.829 1.960 -2.756
H -1.276 3.138 -0.693
H 1.719 1.602 0.877
C 1.112 2.274 -1.754
H 1.013 3.358 -1.684
H -0.261 -3.507 0.350
C 0.716 1.986 0.686
H 0.746 3.073 0.774
H -0.861 -1.514 2.478
H 0.808 -1.349 3.146
O 0.652 -1.053 1.159
C -0.278 -0.684 0.256
H 0.054 1.610 1.468
H -1.255 -0.381 -2.080
N -0.247 -0.337 -2.180
C -0.444 -3.780 1.390

Rotational constants (GHz): 1.825, 0.513, 0.473

**COCOC(=O)[C@@H](N)C(C)C, C7H15NO3**

26
COCOC(=O)[C@@H](N)C(C)C C7H15NO3
C 0.949 1.428 0.951
H 1.062 -1.921 0.106
H 0.395 1.791 0.084
H 2.625 -0.389 2.226
N 2.613 -0.638 -0.411
O -2.402 0.765 -1.689
H 1.238 -0.014 3.260
H -1.498 -0.448 -2.984
H 2.934 -1.340 -1.065
H -0.278 -0.291 1.306
O -0.961 -0.945 -1.051
H -3.981 0.102 -0.518
H -2.733 -1.245 -1.932
C -3.148 0.810 -0.485
O 0.633 0.135 -2.229
H 1.400 -1.619 2.542
C 1.559 -0.554 2.369
C -1.941 -0.498 -1.995
C 0.781 -0.074 1.152
C 1.212 -0.860 -0.103
H 2.001 1.681 0.816
H 2.707 0.245 -0.898
C 0.298 -0.493 -1.260
H -3.536 1.820 -0.396
H 0.592 1.967 1.828
H -2.521 0.584 0.378

Rotational constants (GHz): 1.663, 0.706, 0.590

**COCOC(=O)[C@@H](N)CO, C5H11NO4**

21
COCOC(=O)[C@@H](N)CO C5H11NO4
C 0.043 1.282 -1.723
O 0.100 0.246 -0.714
H -0.397 0.856 3.026
H -1.430 -1.666 0.396
H 1.052 0.146 3.154
H 1.131 -0.266 -4.337
O -0.129 1.848 0.843
H 0.782 -1.147 1.300
H 2.060 0.774 -3.234
C -1.347 -1.239 1.392
O -1.384 -2.291 2.322
C -0.014 0.684 0.545
H 1.438 -0.798 -2.670
N 0.086 -0.028 2.916
O 0.009 0.682 -2.953
H -0.872 1.851 -1.591
H -1.065 -1.906 3.147
H -2.183 -0.545 1.544
C 1.235 0.061 -3.308
H 0.919 1.921 -1.591
C -0.034 -0.463 1.535

Rotational constants (GHz): 2.440, 0.637, 0.552

**COCOC(=O)[C@@H](N)S, C4H9NO3S**

18
COCOC(=O)[C@@H](N)S C4H9NO3S
C 1.227 1.127 2.635
H 0.298 1.575 2.284
H -0.712 -0.399 -3.356
O 0.931 -0.667 -1.673
C 0.012 -0.315 -0.979
H 1.260 1.161 3.719
O 0.091 -0.118 0.340
N -1.346 0.227 -2.877
O 1.303 -0.243 2.268
H -2.260 0.179 -3.302
C -1.394 -0.084 -1.484
H -2.377 -1.515 0.188
H -1.864 0.718 -0.921
H 1.603 -1.478 0.724
H 2.075 1.679 2.226
H 2.123 0.215 0.441
C 1.382 -0.432 0.915
S -2.354 -1.631 -1.146

Rotational constants (GHz): 2.544, 0.684, 0.619

**COCOC(=O)[C@@H](N)S(C)(=O)=O, C5H11NO5S**

23
COCOC(=O)[C@@H](N)S(C)(=O)=O C5H11NO5S
H 0.624 2.042 -1.404
O -1.460 1.661 2.160
H 0.148 0.340 2.102
H 0.559 -2.506 -0.066
O -1.139 1.249 -0.102
H -0.050 -0.622 -2.422
C -0.861 0.036 -0.573
C 0.226 0.071 -1.628
C -2.093 1.346 0.989
S 1.741 -0.639 -0.876
H 2.323 -2.782 -0.257
C 1.424 -2.365 -0.706
H 1.333 1.352 -2.722
H -2.735 2.178 0.724
O 1.896 -0.064 0.431
H -2.634 0.402 1.040
N 0.496 1.373 -2.152
H 1.262 -2.789 -1.693
H -1.356 -0.305 2.815
O -1.364 -0.999 -0.211
H -0.391 0.904 3.697
O 2.770 -0.461 -1.861
C -0.720 0.578 2.716

Rotational constants (GHz): 1.412, 0.554, 0.511

**COCOC(=O)[C@@H](N)c1ccccc1, C10H13NO3**

27
COCOC(=O)[C@@H](N)c1ccccc1 C10H13NO3
H -1.669 -2.692 1.455
H 0.792 2.019 0.971
H 2.573 2.329 -0.856
C -1.366 0.404 -2.960
C 1.283 1.287 0.329
H -1.292 2.096 -0.023
C -1.806 1.194 -1.905
H -2.810 1.594 -1.909
C 0.785 0.187 -1.894
H 0.564 -2.254 1.808
O 2.359 -0.755 1.030
O -0.928 -1.659 3.091
O 0.362 -0.206 1.901
C -0.068 -0.101 -2.952
H 3.209 0.958 -0.215
H -2.850 -2.074 2.633
C -1.930 -1.852 2.103
H -2.060 -0.956 1.496
C -0.950 1.480 -0.845
H 1.046 -1.502 3.364
N 2.611 1.753 -0.026
C 0.322 -1.495 2.555
C 0.350 0.983 -0.834
C 1.428 0.005 1.127
H 1.792 -0.209 -1.887
H -2.027 0.185 -3.787
H 0.278 -0.718 -3.769

Rotational constants (GHz): 0.895, 0.508, 0.381